Computed enthalpies of homolysis (isolated molecules, 298.15 K, ±0.5 kcal/mol)

O=C(CCc1ccccc1)Nc1cccc(O)c1:

bond,radicals formed,enthalpy of homolysis (kcal/mol)
C-C,[CH2]C(=O)Nc1cccc(O)c1 + [CH2]c1ccccc1,75.3
C-N,O=[C]CCc1ccccc1 + [NH]c1cccc(O)c1,85.2
O-H,[O]c1cccc(NC(=O)CCc2ccccc2)c1 + [H],87.8
C-H,O=C(C[CH]c1ccccc1)Nc1cccc(O)c1 + [H],88.0
C-C,O=[C]Nc1cccc(O)c1 + [CH2]Cc1ccccc1,89.8
C-H,O=C([CH]Cc1ccccc1)Nc1cccc(O)c1 + [H],95.3
N-H,O=C(CCc1ccccc1)[N]c1cccc(O)c1 + [H],95.6
C-C,[CH2]CC(=O)Nc1cccc(O)c1 + [c]1ccccc1,104.1
C-N,[NH]C(=O)CCc1ccccc1 + Oc1c[c]ccc1,112.1
C-O,O=C(CCc1ccccc1)Nc1c[c]ccc1 + [OH],112.2
C-H,O=C(CCc1[c]cccc1)Nc1cccc(O)c1 + [H],112.4
C-H,O=C(CCc1c[c]ccc1)Nc1cccc(O)c1 + [H],112.5
C-H,O=C(CCc1ccccc1)Nc1c[c]cc(O)c1 + [H],112.8
C-H,O=C(CCc1cc[c]cc1)Nc1cccc(O)c1 + [H],113.0
C-H,O=C(CCc1ccccc1)Nc1[c]c(O)ccc1 + [H],113.6
C-H,O=C(CCc1ccccc1)Nc1[c]ccc(O)c1 + [H],114.4
C-H,O=C(CCc1ccccc1)Nc1cc[c]c(O)c1 + [H],114.6

Cc1ncnnc1N:

bond,radicals formed,enthalpy of homolysis (kcal/mol)
C-H,[CH2]c1ncnnc1N + [H],90.8
N-H,Cc1ncnnc1[NH] + [H],96.2
C-C,[CH3] + Nc1[c]ncnn1,97.8
C-N,Cc1[c]nncn1 + [NH2],106.1
C-H,Cc1n[c]nnc1N + [H],111.1

BrCCCC1CC1:

bond,radicals formed,enthalpy of homolysis (kcal/mol)
C-Br,[Br] + [CH2]CCC1CC1,71.8
C-C,[CH2]CBr + [CH2]C1CC1,85.0
C-C,[CH2]Br + [CH2]CC1CC1,90.4
C-H,BrC[CH]CC1CC1 + [H],95.9
C-H,BrCC[CH]C1CC1 + [H],97.2
C-H,Br[CH]CCC1CC1 + [H],98.9
C-C,[CH2]CCBr + [CH]1CC1,99.1
C-H,BrCCC[C]1CC1 + [H],106.1
C-H,BrCCCC1[CH]C1 + [H],108.7

Fc1ccnc(S)n1:

bond,radicals formed,enthalpy of homolysis (kcal/mol)
C-S,Fc1ccn[c]n1 + [SH],87.8
S-H,Fc1ccnc([S])n1 + [H],89.8
C-H,Fc1c[c]nc(S)n1 + [H],108.4
C-H,Fc1[c]cnc(S)n1 + [H],117.3
C-F,[F] + Sc1n[c]ccn1,126.2

CC(=O)ONCc1ccc(C)cc1:

bond,radicals formed,enthalpy of homolysis (kcal/mol)
N-O,CC([O])=O + Cc1ccc(C[NH])cc1,58.0
C-N,CC(=O)O[NH] + [CH2]c1ccc(C)cc1,63.4
C-O,C[C]=O + Cc1ccc(CN[O])cc1,69.8
C-H,CC(=O)ON[CH]c1ccc(C)cc1 + [H],86.3
N-H,CC(=O)O[N]Cc1ccc(C)cc1 + [H],88.5
C-H,[CH2]c1ccc(CNOC(C)=O)cc1 + [H],89.4
C-C,[CH3] + Cc1ccc(CNO[C]=O)cc1,94.6
C-H,[CH2]C(=O)ONCc1ccc(C)cc1 + [H],98.8
C-C,[CH2]NOC(C)=O + Cc1cc[c]cc1,99.7
C-C,CC(=O)ONCc1cc[c]cc1 + [CH3],103.5
C-H,CC(=O)ONCc1c[c]c(C)cc1 + [H],112.4
C-H,CC(=O)ONCc1[c]cc(C)cc1 + [H],112.5

N#CC=COC(F)(F)F:

bond,radicals formed,enthalpy of homolysis (kcal/mol)
C-O,N#CC=C[O] + F[C](F)F,77.3
C-H,N#C[C]=COC(F)(F)F + [H],110.2
C-O,[CH]=CC#N + [O]C(F)(F)F,110.5
C-H,N#CC=[C]OC(F)(F)F + [H],114.2
C-F,N#CC=CO[C](F)F + [F],127.7
C-C,[C]#N + [CH]=COC(F)(F)F,133.6